Bond dissociation enthalpy by substituent, calculated (gas phase, 298.15 K, from a machine-learned potential, ±2 kJ/mol)

{"substituent": "isopropyl", "molecule": "COCNC(=O)c1cccc(C(C)C)c1", "product": "COC[NH] + CC(C)c1cccc([C]=O)c1", "bond_dissociation_enthalpy_kj_per_mol": 404}
{"substituent": "methyl", "molecule": "COCNC(=O)c1cccc(C)c1", "product": "COC[NH] + Cc1cccc([C]=O)c1", "bond_dissociation_enthalpy_kj_per_mol": 404}
{"substituent": "bromo", "molecule": "COCNC(=O)c1cccc(Br)c1", "product": "COC[NH] + O=[C]c1cccc(Br)c1", "bond_dissociation_enthalpy_kj_per_mol": 406}
{"substituent": "chloro", "molecule": "COCNC(=O)c1cccc(Cl)c1", "product": "COC[NH] + O=[C]c1cccc(Cl)c1", "bond_dissociation_enthalpy_kj_per_mol": 406}
{"substituent": "aminomethyl", "molecule": "COCNC(=O)c1cccc(CN)c1", "product": "COC[NH] + NCc1cccc([C]=O)c1", "bond_dissociation_enthalpy_kj_per_mol": 404}
{"substituent": "H", "molecule": "COCNC(=O)c1ccccc1", "product": "COC[NH] + O=[C]c1ccccc1", "bond_dissociation_enthalpy_kj_per_mol": 404}
{"substituent": "phenyl", "molecule": "COCNC(=O)c1cccc(-c2ccccc2)c1", "product": "COC[NH] + O=[C]c1cccc(-c2ccccc2)c1", "bond_dissociation_enthalpy_kj_per_mol": 405}
{"substituent": "vinyl", "molecule": "C=Cc1cccc(C(=O)NCOC)c1", "product": "C=Cc1cccc([C]=O)c1 + COC[NH]", "bond_dissociation_enthalpy_kj_per_mol": 405}
{"substituent": "formyl", "molecule": "COCNC(=O)c1cccc(C=O)c1", "product": "COC[NH] + O=[C]c1cccc(C=O)c1", "bond_dissociation_enthalpy_kj_per_mol": 408}
{"substituent": "cyclopropyl", "molecule": "COCNC(=O)c1cccc(C2CC2)c1", "product": "COC[NH] + O=[C]c1cccc(C2CC2)c1", "bond_dissociation_enthalpy_kj_per_mol": 405}
{"substituent": "carboxy", "molecule": "COCNC(=O)c1cccc(C(=O)O)c1", "product": "COC[NH] + O=[C]c1cccc(C(=O)O)c1", "bond_dissociation_enthalpy_kj_per_mol": 408}
{"substituent": "acetoxy", "molecule": "COCNC(=O)c1cccc(OC(C)=O)c1", "product": "COC[NH] + CC(=O)Oc1cccc([C]=O)c1", "bond_dissociation_enthalpy_kj_per_mol": 406}
{"substituent": "dimethylamino", "molecule": "COCNC(=O)c1cccc(N(C)C)c1", "product": "COC[NH] + CN(C)c1cccc([C]=O)c1", "bond_dissociation_enthalpy_kj_per_mol": 405}
{"substituent": "acetamido", "molecule": "COCNC(=O)c1cccc(NC(C)=O)c1", "product": "COC[NH] + CC(=O)Nc1cccc([C]=O)c1", "bond_dissociation_enthalpy_kj_per_mol": 408}
{"substituent": "amino", "molecule": "COCNC(=O)c1cccc(N)c1", "product": "COC[NH] + Nc1cccc([C]=O)c1", "bond_dissociation_enthalpy_kj_per_mol": 405}
{"substituent": "methoxy", "molecule": "COCNC(=O)c1cccc(OC)c1", "product": "COC[NH] + COc1cccc([C]=O)c1", "bond_dissociation_enthalpy_kj_per_mol": 405}
{"substituent": "carbamoyl", "molecule": "COCNC(=O)c1cccc(C(N)=O)c1", "product": "COC[NH] + NC(=O)c1cccc([C]=O)c1", "bond_dissociation_enthalpy_kj_per_mol": 407}
{"substituent": "nitro", "molecule": "COCNC(=O)c1cccc([N+](=O)[O-])c1", "product": "COC[NH] + O=[C]c1cccc([N+](=O)[O-])c1", "bond_dissociation_enthalpy_kj_per_mol": 410}
{"substituent": "hydroxymethyl", "molecule": "COCNC(=O)c1cccc(CO)c1", "product": "COC[NH] + O=[C]c1cccc(CO)c1", "bond_dissociation_enthalpy_kj_per_mol": 405}
{"substituent": "hydroxy", "molecule": "COCNC(=O)c1cccc(O)c1", "product": "COC[NH] + O=[C]c1cccc(O)c1", "bond_dissociation_enthalpy_kj_per_mol": 406}

{"substituent": "2-thienyl", "molecule": "N#CCCC(=O)c1cccs1", "product": "[CH2]CC#N + O=[C]c1cccs1", "bond_dissociation_enthalpy_kj_per_mol": 358}
{"substituent": "methoxy", "molecule": "COC(=O)CCC#N", "product": "CO[C]=O + [CH2]CC#N", "bond_dissociation_enthalpy_kj_per_mol": 395}
{"substituent": "vinyl", "molecule": "C=CC(=O)CCC#N", "product": "C=C[C]=O + [CH2]CC#N", "bond_dissociation_enthalpy_kj_per_mol": 356}
{"substituent": "2-hydroxyethyl", "molecule": "N#CCCC(=O)CCO", "product": "[CH2]CC#N + O=[C]CCO", "bond_dissociation_enthalpy_kj_per_mol": 359}
{"substituent": "acetoxy", "molecule": "CC(=O)OC(=O)CCC#N", "product": "CC(=O)O[C]=O + [CH2]CC#N", "bond_dissociation_enthalpy_kj_per_mol": 375}
{"substituent": "ethyl", "molecule": "CCC(=O)CCC#N", "product": "CC[C]=O + [CH2]CC#N", "bond_dissociation_enthalpy_kj_per_mol": 356}
{"substituent": "H", "molecule": "N#CCCC=O", "product": "[CH2]CC#N + [CH]=O", "bond_dissociation_enthalpy_kj_per_mol": 353}

{"substituent": "H", "molecule": "CC(=O)c1cccc(C(F)(F)F)c1", "product": "CC(=O)c1cc[c]c(C(F)(F)F)c1 + [H]", "bond_dissociation_enthalpy_kj_per_mol": 479}
{"substituent": "methoxycarbonyl", "molecule": "COC(=O)CC(=O)c1cccc(C(F)(F)F)c1", "product": "COC(=O)CC(=O)c1cc[c]c(C(F)(F)F)c1 + [H]", "bond_dissociation_enthalpy_kj_per_mol": 478}
{"substituent": "hydroxy", "molecule": "O=C(CO)c1cccc(C(F)(F)F)c1", "product": "O=C(CO)c1cc[c]c(C(F)(F)F)c1 + [H]", "bond_dissociation_enthalpy_kj_per_mol": 479}
{"substituent": "mercapto", "molecule": "O=C(CS)c1cccc(C(F)(F)F)c1", "product": "O=C(CS)c1cc[c]c(C(F)(F)F)c1 + [H]", "bond_dissociation_enthalpy_kj_per_mol": 478}
{"substituent": "bromo", "molecule": "O=C(CBr)c1cccc(C(F)(F)F)c1", "product": "O=C(CBr)c1cc[c]c(C(F)(F)F)c1 + [H]", "bond_dissociation_enthalpy_kj_per_mol": 479}
{"substituent": "cyclopropyl", "molecule": "O=C(CC1CC1)c1cccc(C(F)(F)F)c1", "product": "O=C(CC1CC1)c1cc[c]c(C(F)(F)F)c1 + [H]", "bond_dissociation_enthalpy_kj_per_mol": 478}
{"substituent": "methylthio", "molecule": "CSCC(=O)c1cccc(C(F)(F)F)c1", "product": "CSCC(=O)c1cc[c]c(C(F)(F)F)c1 + [H]", "bond_dissociation_enthalpy_kj_per_mol": 478}
{"substituent": "cyano", "molecule": "N#CCC(=O)c1cccc(C(F)(F)F)c1", "product": "N#CCC(=O)c1cc[c]c(C(F)(F)F)c1 + [H]", "bond_dissociation_enthalpy_kj_per_mol": 479}
{"substituent": "acetyl", "molecule": "CC(=O)CC(=O)c1cccc(C(F)(F)F)c1", "product": "CC(=O)CC(=O)c1cc[c]c(C(F)(F)F)c1 + [H]", "bond_dissociation_enthalpy_kj_per_mol": 478}
{"substituent": "dimethylamino", "molecule": "CN(C)CC(=O)c1cccc(C(F)(F)F)c1", "product": "CN(C)CC(=O)c1cc[c]c(C(F)(F)F)c1 + [H]", "bond_dissociation_enthalpy_kj_per_mol": 477}
{"substituent": "ethyl", "molecule": "CCCC(=O)c1cccc(C(F)(F)F)c1", "product": "CCCC(=O)c1cc[c]c(C(F)(F)F)c1 + [H]", "bond_dissociation_enthalpy_kj_per_mol": 478}
{"substituent": "trifluoromethyl", "molecule": "O=C(CC(F)(F)F)c1cccc(C(F)(F)F)c1", "product": "O=C(CC(F)(F)F)c1cc[c]c(C(F)(F)F)c1 + [H]", "bond_dissociation_enthalpy_kj_per_mol": 480}
{"substituent": "aminomethyl", "molecule": "NCCC(=O)c1cccc(C(F)(F)F)c1", "product": "NCCC(=O)c1cc[c]c(C(F)(F)F)c1 + [H]", "bond_dissociation_enthalpy_kj_per_mol": 478}
{"substituent": "acetamido", "molecule": "CC(=O)NCC(=O)c1cccc(C(F)(F)F)c1", "product": "CC(=O)NCC(=O)c1cc[c]c(C(F)(F)F)c1 + [H]", "bond_dissociation_enthalpy_kj_per_mol": 479}
{"substituent": "hydroxymethyl", "molecule": "O=C(CCO)c1cccc(C(F)(F)F)c1", "product": "O=C(CCO)c1cc[c]c(C(F)(F)F)c1 + [H]", "bond_dissociation_enthalpy_kj_per_mol": 479}
{"substituent": "amino", "molecule": "NCC(=O)c1cccc(C(F)(F)F)c1", "product": "NCC(=O)c1cc[c]c(C(F)(F)F)c1 + [H]", "bond_dissociation_enthalpy_kj_per_mol": 478}
{"substituent": "chloro", "molecule": "O=C(CCl)c1cccc(C(F)(F)F)c1", "product": "O=C(CCl)c1cc[c]c(C(F)(F)F)c1 + [H]", "bond_dissociation_enthalpy_kj_per_mol": 479}
{"substituent": "methylsulfonyl", "molecule": "CS(=O)(=O)CC(=O)c1cccc(C(F)(F)F)c1", "product": "CS(=O)(=O)CC(=O)c1cc[c]c(C(F)(F)F)c1 + [H]", "bond_dissociation_enthalpy_kj_per_mol": 479}
{"substituent": "ethynyl", "molecule": "C#CCC(=O)c1cccc(C(F)(F)F)c1", "product": "C#CCC(=O)c1cc[c]c(C(F)(F)F)c1 + [H]", "bond_dissociation_enthalpy_kj_per_mol": 479}
{"substituent": "carbamoyl", "molecule": "NC(=O)CC(=O)c1cccc(C(F)(F)F)c1", "product": "NC(=O)CC(=O)c1cc[c]c(C(F)(F)F)c1 + [H]", "bond_dissociation_enthalpy_kj_per_mol": 478}